**Conformers of CC(C)(C)CC(C)(C)Cc1ccccc1, computed (isolated molecules, atoms numbered as in the SMILES, hydrogens last, from a machine-learned potential, ±0.004 eV)**

conformer,shape,ΔE (eV)
1,C1-C2-C5-C6 -168°; C2-C5-C6-C7 76°; C5-C6-C9-C10 63°; C6-C9-C10-C11 85°,0.000
2,C1-C2-C5-C6 50°; C2-C5-C6-C7 -77°; C5-C6-C9-C10 177°; C6-C9-C10-C11 90°,0.005
3,C1-C2-C5-C6 -166°; C2-C5-C6-C7 74°; C5-C6-C9-C10 -172°; C6-C9-C10-C11 -87°,0.010
4,C1-C2-C5-C6 168°; C2-C5-C6-C7 48°; C5-C6-C9-C10 -172°; C6-C9-C10-C11 94°,0.013
5,C1-C2-C5-C6 49°; C2-C5-C6-C7 44°; C5-C6-C9-C10 -65°; C6-C9-C10-C11 88°,0.015